## Bond strengths (computed, isolated molecules, 298.15 K, ±2 kJ/mol)

### CC(=O)Nc1ncccc1C(C)C

bond: radicals formed; bond dissociation enthalpy (kJ/mol)
C-C: C[CH]c1cccnc1NC(C)=O + methyl radical, [CH3]; 321
C-N: acetyl radical, C[C]=O + CC(C)c1cccnc1[NH]; 346
C-C: methyl radical, [CH3] + CC(C)c1cccnc1N[C]=O; 371
C-H: C[C](C)c1cccnc1NC(C)=O + hydrogen atom, [H]; 375
N-H: CC(=O)[N]c1ncccc1C(C)C + hydrogen atom, [H]; 410
C-H: [CH2]C(=O)Nc1ncccc1C(C)C + hydrogen atom, [H]; 410
C-C: CC(=O)Nc1[c]cccn1 + isopropyl radical, C[CH]C; 413
C-H: [CH2]C(C)c1cccnc1NC(C)=O + hydrogen atom, [H]; 426
C-N: CC([NH])=O + CC(C)c1[c]nccc1; 445
C-H: CC(=O)Nc1n[c]ccc1C(C)C + hydrogen atom, [H]; 452
C-H: CC(=O)Nc1ncc[c]c1C(C)C + hydrogen atom, [H]; 467
C-H: CC(=O)Nc1nc[c]cc1C(C)C + hydrogen atom, [H]; 476

### CC(=O)Nc1ncccc1C(N)=O

C-N: acetyl radical, C[C]=O + [NH]c1ncccc1C(N)=O; 338
C-C: methyl radical, [CH3] + NC(=O)c1cccnc1N[C]=O; 365
N-H: CC(=O)[N]c1ncccc1C(N)=O + hydrogen atom, [H]; 405
C-H: [CH2]C(=O)Nc1ncccc1C(N)=O + hydrogen atom, [H]; 410
C-N: CC(=O)Nc1ncccc1[C]=O + amino radical, [NH2]; 410
C-C: CC(=O)Nc1[c]cccn1 + N[C]=O; 414
C-N: CC([NH])=O + NC(=O)c1[c]nccc1; 442
C-H: CC(=O)Nc1n[c]ccc1C(N)=O + hydrogen atom, [H]; 448
C-H: CC(=O)Nc1ncc[c]c1C(N)=O + hydrogen atom, [H]; 459
N-H: CC(=O)Nc1ncccc1C([NH])=O + hydrogen atom, [H]; 462
C-H: CC(=O)Nc1nc[c]cc1C(N)=O + hydrogen atom, [H]; 480

### CC(=O)Nc1ncccc1CN

C-N: [CH2]c1cccnc1NC(C)=O + amino radical, [NH2]; 319
C-H: CC(=O)Nc1ncccc1[CH]N + hydrogen atom, [H]; 347
C-N: acetyl radical, C[C]=O + [NH]c1ncccc1CN; 354
C-C: methyl radical, [CH3] + NCc1cccnc1N[C]=O; 369
C-C: CC(=O)Nc1[c]cccn1 + [CH2]N; 402
C-H: [CH2]C(=O)Nc1ncccc1CN + hydrogen atom, [H]; 410
N-H: CC(=O)[N]c1ncccc1CN + hydrogen atom, [H]; 417
N-H: CC(=O)Nc1ncccc1C[NH] + hydrogen atom, [H]; 426
C-H: CC(=O)Nc1n[c]ccc1CN + hydrogen atom, [H]; 450
C-N: CC([NH])=O + NCc1[c]nccc1; 458
C-H: CC(=O)Nc1ncc[c]c1CN + hydrogen atom, [H]; 469
C-H: CC(=O)Nc1nc[c]cc1CN + hydrogen atom, [H]; 478

### CC(=O)Nc1ncccc1CO

C-N: acetyl radical, C[C]=O + [NH]c1ncccc1CO; 353
C-O: [CH2]c1cccnc1NC(C)=O + hydroxyl radical, [OH]; 357
C-H: CC(=O)Nc1ncccc1[CH]O + hydrogen atom, [H]; 363
C-C: methyl radical, [CH3] + O=[C]Nc1ncccc1CO; 378
C-H: [CH2]C(=O)Nc1ncccc1CO + hydrogen atom, [H]; 411
C-C: CC(=O)Nc1[c]cccn1 + [CH2]O; 422
N-H: CC(=O)[N]c1ncccc1CO + hydrogen atom, [H]; 434
O-H: CC(=O)Nc1ncccc1C[O] + hydrogen atom, [H]; 447
C-H: CC(=O)Nc1n[c]ccc1CO + hydrogen atom, [H]; 453
C-N: CC([NH])=O + OCc1[c]nccc1; 464
C-H: CC(=O)Nc1ncc[c]c1CO + hydrogen atom, [H]; 473
C-H: CC(=O)Nc1nc[c]cc1CO + hydrogen atom, [H]; 477

### CC(=O)Nc1ncccc1Cc1ccccc1

C-N: acetyl radical, C[C]=O + [NH]c1ncccc1Cc1ccccc1; 352
C-H: CC(=O)Nc1ncccc1[CH]c1ccccc1 + hydrogen atom, [H]; 356
C-C: methyl radical, [CH3] + O=[C]Nc1ncccc1Cc1ccccc1; 375
C-C: CC(=O)Nc1[c]cccn1 + benzyl radical, [CH2]c1ccccc1; 380
C-C: [CH2]c1cccnc1NC(C)=O + phenyl radical, [c]1ccccc1; 388
C-H: [CH2]C(=O)Nc1ncccc1Cc1ccccc1 + hydrogen atom, [H]; 413
N-H: CC(=O)[N]c1ncccc1Cc1ccccc1 + hydrogen atom, [H]; 413
C-H: CC(=O)Nc1n[c]ccc1Cc1ccccc1 + hydrogen atom, [H]; 452
C-N: CC([NH])=O + [c]1ncccc1Cc1ccccc1; 456
C-H: CC(=O)Nc1ncc[c]c1Cc1ccccc1 + hydrogen atom, [H]; 470
C-H: CC(=O)Nc1ncccc1Cc1c[c]ccc1 + hydrogen atom, [H]; 470
C-H: CC(=O)Nc1ncccc1Cc1[c]cccc1 + hydrogen atom, [H]; 471
C-H: CC(=O)Nc1ncccc1Cc1cc[c]cc1 + hydrogen atom, [H]; 472
C-H: CC(=O)Nc1nc[c]cc1Cc1ccccc1 + hydrogen atom, [H]; 477

### CC(=O)Nc1ncccc1Cl

C-N: acetyl radical, C[C]=O + [NH]c1ncccc1Cl; 356
C-C: methyl radical, [CH3] + O=[C]Nc1ncccc1Cl; 371
C-Cl: CC(=O)Nc1[c]cccn1 + chlorine atom, [Cl]; 393
C-H: [CH2]C(=O)Nc1ncccc1Cl + hydrogen atom, [H]; 410
N-H: CC(=O)[N]c1ncccc1Cl + hydrogen atom, [H]; 418
C-H: CC(=O)Nc1n[c]ccc1Cl + hydrogen atom, [H]; 453
C-N: CC([NH])=O + Clc1[c]nccc1; 455
C-H: CC(=O)Nc1ncc[c]c1Cl + hydrogen atom, [H]; 477
C-H: CC(=O)Nc1nc[c]cc1Cl + hydrogen atom, [H]; 480

### CC(=O)Nc1ncccc1O

C-N: acetyl radical, C[C]=O + [NH]c1ncccc1O; 343
O-H: CC(=O)Nc1ncccc1[O] + hydrogen atom, [H]; 363
C-C: methyl radical, [CH3] + O=[C]Nc1ncccc1O; 386
N-H: CC(=O)[N]c1ncccc1O + hydrogen atom, [H]; 408
C-H: [CH2]C(=O)Nc1ncccc1O + hydrogen atom, [H]; 408
C-H: CC(=O)Nc1n[c]ccc1O + hydrogen atom, [H]; 456
C-N: CC([NH])=O + Oc1[c]nccc1; 471
C-H: CC(=O)Nc1nc[c]cc1O + hydrogen atom, [H]; 475
C-H: CC(=O)Nc1ncc[c]c1O + hydrogen atom, [H]; 480
C-O: CC(=O)Nc1[c]cccn1 + hydroxyl radical, [OH]; 482

### CC(=O)Oc1cccnc1C

C-O: acetyl radical, C[C]=O + Cc1ncccc1[O]; 315
C-H: [CH2]c1ncccc1OC(C)=O + hydrogen atom, [H]; 383
C-C: methyl radical, [CH3] + Cc1ncccc1O[C]=O; 396
C-H: [CH2]C(=O)Oc1cccnc1C + hydrogen atom, [H]; 412
C-O: CC([O])=O + Cc1[c]cccn1; 419
C-C: CC(=O)Oc1[c]nccc1 + methyl radical, [CH3]; 425
C-H: CC(=O)Oc1cc[c]nc1C + hydrogen atom, [H]; 451
C-H: CC(=O)Oc1c[c]cnc1C + hydrogen atom, [H]; 475
C-H: CC(=O)Oc1[c]ccnc1C + hydrogen atom, [H]; 477